# Conformers of c1cc2c(cn1)[C@H](NCc1ccc(N[C@@H]3CCNC3)cn1)CO2, calculated (isolated molecules, atoms numbered as in the SMILES, hydrogens last, machine-learned potential, ±0.4 kJ/mol)

{"conformer": "1", "shape": "C4-C7-N8-C9 -44°; C7-N8-C9-C10 77°; N8-C9-C10-C11 -134°; C12-C13-N14-C15 18°; C13-N14-C15-C16 177°", "relative_energy_kj_per_mol": 0.0}
{"conformer": "2", "shape": "C4-C7-N8-C9 64°; C7-N8-C9-C10 66°; N8-C9-C10-C11 67°; C12-C13-N14-C15 -21°; C13-N14-C15-C16 -64°", "relative_energy_kj_per_mol": 5.9}
{"conformer": "3", "shape": "C4-C7-N8-C9 71°; C7-N8-C9-C10 -75°; N8-C9-C10-C11 140°; C12-C13-N14-C15 -22°; C13-N14-C15-C16 -61°", "relative_energy_kj_per_mol": 6.4}
{"conformer": "4", "shape": "C4-C7-N8-C9 -45°; C7-N8-C9-C10 -60°; N8-C9-C10-C11 123°; C12-C13-N14-C15 -23°; C13-N14-C15-C16 -62°", "relative_energy_kj_per_mol": 6.6}
{"conformer": "5", "shape": "C4-C7-N8-C9 -45°; C7-N8-C9-C10 77°; N8-C9-C10-C11 -134°; C12-C13-N14-C15 158°; C13-N14-C15-C16 -157°", "relative_energy_kj_per_mol": 7.0}